Enthalpies of homolysis of CN(C)c1ccc2ccc(C#N)nc2c1, computed (isolated molecules, 298.15 K, ±0.6 kcal/mol)

bond	radicals formed	enthalpy of homolysis (kcal/mol)
C-N	methyl radical, [CH3] + C[N]c1ccc2ccc(C#N)nc2c1	71.1
C-H	[CH2]N(C)c1ccc2ccc(C#N)nc2c1 + hydrogen atom, [H]	90.2
C-N	C[N]C + N#Cc1ccc2cc[c]cc2n1	96.8
C-H	CN(C)c1[c]cc2ccc(C#N)nc2c1 + hydrogen atom, [H]	111.1
C-H	CN(C)c1ccc2[c]cc(C#N)nc2c1 + hydrogen atom, [H]	112.8
C-H	CN(C)c1c[c]c2ccc(C#N)nc2c1 + hydrogen atom, [H]	112.9
C-H	CN(C)c1[c]c2nc(C#N)ccc2cc1 + hydrogen atom, [H]	114.5
C-H	CN(C)c1ccc2c[c]c(C#N)nc2c1 + hydrogen atom, [H]	114.9
C-C	CN(C)c1ccc2cc[c]nc2c1 + [C]#N	125.5